**Conformers of CCCOC(=O)c1cccc(CN)c1 (calculated, isolated molecules, atoms numbered as in the SMILES, hydrogens last, from a machine-learned potential, ±0.004 eV)**

| conformer | shape | ΔE (eV) |
| --- | --- | --- |
| 1 | C1-C2-C3-O4 -63°; C2-C3-O4-C5 178°; C3-O4-C5-O6 1°; O4-C5-C7-C8 1°; C10-C11-C12-N13 42° | 0.000 |
| 2 | C1-C2-C3-O4 65°; C2-C3-O4-C5 -178°; C3-O4-C5-O6 1°; O4-C5-C7-C8 1°; C10-C11-C12-N13 42° | 0.000 |
| 3 | C1-C2-C3-O4 179°; C2-C3-O4-C5 83°; C3-O4-C5-O6 2°; O4-C5-C7-C8 1°; C10-C11-C12-N13 43° | 0.007 |
| 4 | C1-C2-C3-O4 64°; C2-C3-O4-C5 179°; C3-O4-C5-O6 0°; O4-C5-C7-C8 -3°; C10-C11-C12-N13 -95° | 0.011 |
| 5 | C1-C2-C3-O4 64°; C2-C3-O4-C5 -177°; C3-O4-C5-O6 0°; O4-C5-C7-C8 -178°; C10-C11-C12-N13 92° | 0.012 |